# Reaction energies, computed (isolated molecules, 298.15 K, ±3 kJ/mol)

| reaction | type | ΔH (kJ/mol) | ΔG (kJ/mol) |
| --- | --- | --- | --- |
| CSCC(=O)CCl + O ⇌ CSCC(=O)CO + Cl | exchange of chlorine for hydroxyl | 7.8 | 11.1 |
| CSCC(=O)CCl + C ⇌ CCl + CSCC(C)=O | exchange of groups with methane | 3.4 | -3.2 |
| CSCC(=O)CCl + C#N ⇌ CSCC(O)(C#N)CCl | addition of hydrogen cyanide to the carbonyl group | -52.7 | -3.4 |
| CSCC(=O)CCl + OO ⇌ CS(=O)CC(=O)CCl + O | oxidation of the sulfur atom with hydrogen peroxide | -216.9 | -209.0 |
| C=CCC(C#N)CCC + C ⇌ C=CCCCCC + CC#N | exchange of groups with methane | 15.4 | 9.3 |
| C=CCC(C#N)CCC + Cl ⇌ CCCC(C#N)CC(C)Cl | addition of hydrogen chloride to the C=C bond | -77.1 | -30.8 |
| C=CCC(C#N)CCC + [H][H] ⇌ CCCC(C#N)CCC | hydrogenation of the C=C bond | -126.7 | -89.6 |
| C=CCC(C#N)CCC + C ⇌ C=CCC(C)C#N + CCC | exchange of groups with methane | 13.4 | 7.4 |
| FC(F)c1nnno1 + ClCl ⇌ FC(F)(Cl)c1nnno1 + Cl | chlorination of a saturated carbon | -106.3 | -102.5 |
| FC(F)c1nnno1 + C ⇌ Cc1nnno1 + FCF | exchange of groups with methane | -22.1 | -29.4 |
| C#CCc1ccc(F)s1 + O[N+](=O)[O-] ⇌ C#CCc1sc(F)cc1[N+](=O)[O-] + O | nitration of the aromatic ring with nitric acid | -113.2 | -106.4 |
| C#CCc1ccc(F)s1 + C ⇌ C#C + CCc1ccc(F)s1 | exchange of groups with methane | 20.5 | 20.1 |
| C#CCc1ccc(F)s1 + O[N+](=O)[O-] ⇌ C#CCc1cc([N+](=O)[O-])c(F)s1 + O | nitration of the aromatic ring with nitric acid | -103.1 | -97.2 |
| C#CCc1ccc(F)s1 + C ⇌ C#CC + Cc1ccc(F)s1 | exchange of groups with methane | -0.7 | -6.5 |
| O=C(CCO)CCF + CN ⇌ CN=C(CCO)CCF + O | imine formation with methylamine | -2.2 | 4.2 |
| O=C(CCO)CCF + C#N ⇌ N#CC(O)(CCO)CCF | addition of hydrogen cyanide to the carbonyl group | -49.7 | -0.9 |
| O=C(CCO)CCF + C ⇌ CC(=O)CCO + CCF | exchange of groups with methane | 4.4 | -5.8 |
| O=C(CCO)CCF + C ⇌ CC(=O)CCF + CCO | exchange of groups with methane | 17.9 | 4.2 |
| NC=CBr + BrBr ⇌ NC(Br)C(Br)Br | addition of bromine to the C=C bond | -94.2 | -47.2 |
| NC=CBr + Cl ⇌ NCC(Cl)Br | addition of hydrogen chloride to the C=C bond | -31.5 | 13.2 |
| NC=CBr + Br ⇌ NC(Br)CBr | addition of hydrogen bromide to the C=C bond | -66.1 | -21.0 |
| NC=CBr + Br ⇌ NCC(Br)Br | addition of hydrogen bromide to the C=C bond | -38.4 | 6.4 |
| CP(C)(=O)C[N+](=O)[O-] + 3 [H][H] ⇌ CP(C)(=O)CN + 2 O | reduction of the nitro group with hydrogen | -439.3 | -425.8 |
| CP(C)(=O)C[N+](=O)[O-] + ClCl ⇌ CP(C)(=O)C(Cl)[N+](=O)[O-] + Cl | chlorination of a saturated carbon | -90.7 | -87.6 |
| CP(C)(=O)C[N+](=O)[O-] + ClCl ⇌ CP(=O)(CCl)C[N+](=O)[O-] + Cl | chlorination of a saturated carbon | -93.0 | -90.3 |
| CP(C)CS(C)(=O)=O + ClCl ⇌ CP(C)C(Cl)S(C)(=O)=O + Cl | chlorination of a saturated carbon | -101.2 | -98.4 |
| CP(C)CS(C)(=O)=O + ClCl ⇌ CP(C)CS(=O)(=O)CCl + Cl | chlorination of a saturated carbon | -98.7 | -95.8 |